## Isomers (computed, isolated molecules, 298.15 K)

### C4H3FN2S (±1.5 kJ/mol)

isomer,ΔH relative to the lowest isomer listed (kJ/mol)
Fc1nccc(S)n1,0.0
Fc1cnc(S)nc1,46.6
C=Cc1snnc1F,171.6
Fc1ccc(S)nn1,117.0

### C11H15BrN2O2S4 (±1.3 kJ/mol)

isomer,ΔH relative to the lowest isomer listed (kJ/mol)
CO[C@@H]1CS[C@](Br)(/N=N/c2sc(CO)cc2SCS)C1,5.1
CO[C@@H]1CS[C@@](Br)(/N=N/c2sc(CO)cc2SCS)C1,0.0

### C14H28N6O2Si (±1.4 kJ/mol)

isomer,ΔH relative to the lowest isomer listed (kJ/mol)
C[C@@H]1C[C@@H]2C[C@H]([Si](C)(C)C)N[C@H]2CCN1CONc1nnon1,0.0
C[C@@H]1C[C@@H]2C[C@@H]([Si](C)(C)C)N[C@@H]2CCN1CONc1nnon1,10.5
C[C@@H]1C[C@H]2C[C@@H]([Si](C)(C)C)N[C@H]2CCN1CONc1nnon1,3.2
C[C@@H]1C[C@H]2C[C@@H]([Si](C)(C)C)N[C@@H]2CCN1CONc1nnon1,5.8

### C4H5F3S (±0.8 kJ/mol)

isomer,ΔH relative to the lowest isomer listed (kJ/mol)
CS/C=C/C(F)(F)F,0.0
CS/C=C\C(F)(F)F,7.2

### C5H8BF3O2 (±2 kJ/mol)

isomer,ΔH relative to the lowest isomer listed (kJ/mol)
CC(=O)CCBOC(F)(F)F,145.0
OB(O)[C@@H]1CC[C@H]1C(F)(F)F,0.0

### C5H9NO2S (±1.7 kJ/mol)

isomer,ΔH relative to the lowest isomer listed (kJ/mol)
NCCOC(=O)/C=C\S,5.4
CS(=O)(=O)C=C=CCN,182.0
CS(=O)(=O)/C=C/C=C/N,84.0
CO/N=C/C=C/[S@@](C)=O,290.8
CS/C=C/C(=O)OCN,0.0
C[S@@](=O)C/C=C\C(N)=O,31.6
C[S@@](=O)/N=C/C=C/CO,136.9
NC/C=C/C(=O)OCS,21.8

### C13H20N2 (±1 kJ/mol)

isomer,ΔH relative to the lowest isomer listed (kJ/mol)
CN(C)/C=C/N(C)CCc1ccccc1,0.0
CN(C)/C=C\N(C)CCc1ccccc1,4.9

### C3H6O3 (±1.2 kJ/mol)

isomer,ΔH relative to the lowest isomer listed (kJ/mol)
CCC(=O)OO,0.0
[O-]/[O+]=C\CCO,235.5
COC/C=[O+]\[O-],282.6
CO/C=C/OO,193.4
COOC(C)=O,43.6